Calculated isomers (gas phase, 298.15 K):

**C5H6N2OS (±1.7 kJ/mol)**

| isomer | relative enthalpy (kJ/mol) |
| --- | --- |
| CC(=O)c1nc(S)c[nH]1 | 0 |
| CC(=O)c1c[nH]c(S)n1 | 8 |
| CSc1nc(C=O)c[nH]1 | 37 |
| CSc1c[nH]c(C=O)n1 | 37 |

**C6H6F4 (±0.8 kJ/mol)**

| isomer | relative enthalpy (kJ/mol) |
| --- | --- |
| F/C=C/[C@H]1C[C@@H]1C(F)(F)F | 0 |
| F/C=C\[C@H]1C[C@@H]1C(F)(F)F | 0 |
| F/C=C\[C@H]1C[C@H]1C(F)(F)F | 1 |
| F/C=C/[C@H]1C[C@H]1C(F)(F)F | 9 |

**C11H18O2S (±3 kJ/mol)**

| isomer | relative enthalpy (kJ/mol) |
| --- | --- |
| O=C(OC1CCCCC1)[C@H]1CCSC1 | 0 |
| COC(=O)[C@]12CCCC[C@@H]1CSCC2 | 3 |
| COC(=O)[C@H]1CC[C@@H]2CCS[C@@H]2CC1 | 28 |
| C1CCC[C@H]2S[C@H]3OCO[C@H]3[C@H]2CC1 | 122 |
| CCOc1cc(C(C)(C)CCO)cs1 | 131 |
| CC(C)(C)/C=C/C=C/C=C/S(C)(=O)=O | 208 |
| C=C[C@@H](C[C@@H](C=C)C(=C)C)S(C)(=O)=O | 246 |
| C=CC[C@H](C=C)C[C@@H](C=C)S(C)(=O)=O | 259 |

**C9H10N2O6S (±3 kJ/mol)**

| isomer | relative enthalpy (kJ/mol) |
| --- | --- |
| COC(=O)c1cc(S(C)(=O)=O)nc(C(=O)OC)n1 | 0 |
| CS(=O)(=O)N[C@H](C(=O)O)c1ccc([N+](=O)[O-])cc1 | 152 |
| COC(=O)c1cccc(S(=O)(=O)NC[N+](=O)[O-])c1 | 197 |
| COC(=O)CNS(=O)(=O)c1cccc([N+](=O)[O-])c1 | 210 |

**C7H15NO2Si (±0.9 kJ/mol)**

| isomer | relative enthalpy (kJ/mol) |
| --- | --- |
| C[Si](C)(C)[C@H]1C[N@]1CC(=O)O | 0 |
| C[Si](C)(C)[C@H]1C[N@@]1CC(=O)O | 8 |

**C7H9NS (±1.7 kJ/mol)**

| isomer | relative enthalpy (kJ/mol) |
| --- | --- |
| NCc1ccccc1S | 0 |
| NCc1ccc(S)cc1 | 9 |
| C=CCc1ccc(S)[nH]1 | 72 |
| C#C[C@H](C=C)N/C=C\S | 306 |

**C3H4BrN3O (±1.5 kJ/mol)**

| isomer | relative enthalpy (kJ/mol) |
| --- | --- |
| N#CCNC(=O)NBr | 0 |
| NNc1coc(Br)n1 | 99 |

**C15H26O3 (±1.2 kJ/mol)**

| isomer | relative enthalpy (kJ/mol) |
| --- | --- |
| CO[C@H]1OCC[C@@H]1C(=O)CC1(C(C)C)CCCC1 | 0 |
| CO[C@H]1OCC[C@H]1C(=O)CC1(C(C)C)CCCC1 | 4 |